**Geometry (calculated, isolated molecules, Å, at the energy minimum)**

**CC(=O)c1ncc2snnc2c1OC(F)(F)F, C8H4F3N3O2S**

21
CC(=O)c1ncc2snnc2c1OC(F)(F)F
H -3.9511 0.3251 0.3700
O -1.9514 0.2605 1.8953
C 1.6709 -1.4708 -1.0541
O 0.7451 0.9814 1.5089
H -2.9148 0.4503 -1.0817
S 3.2456 -1.8829 -1.5608
N 3.0909 -0.1244 0.2176
F 0.8076 3.0320 2.1621
C 0.3929 -1.9069 -1.4326
F 1.6482 2.5708 0.2333
H 0.2528 -2.6560 -2.1997
C 0.6293 0.0306 0.5211
C -3.1077 -0.1019 -0.1627
H -3.3188 -1.1307 -0.4482
C 1.7893 -0.4842 -0.0717
N -0.6908 -1.4144 -0.8667
N 3.9471 -0.7613 -0.4680
C -0.5913 -0.4810 0.1090
F -0.4744 2.5520 0.4984
C -1.9020 -0.0615 0.7313
C 0.6825 2.2734 1.0994

Rotational constants (GHz): 0.637, 0.377, 0.259

**O=C(c1ccncn1)C1CCCCC1, C11H14N2O**

28
O=C(c1ccncn1)C1CCCCC1
C -2.1513 -0.2123 -0.0498
C -4.4841 0.1161 -0.2119
C 1.5075 -1.5016 0.0673
C 0.4196 -0.4366 0.1224
H 3.5975 -1.7199 0.5528
H 3.4692 0.0253 -1.1886
C -3.3605 -0.5823 -0.6243
H 0.0695 1.5770 -0.6042
C -3.2129 1.3700 1.1731
H -3.3995 -1.3782 -1.3514
H 1.1946 -2.3828 0.6294
N -4.4247 1.0992 0.6902
H 2.0139 1.6966 0.9066
H -5.4638 -0.1125 -0.6100
N -2.0673 0.7678 0.8544
H 4.1809 0.6917 0.2715
H 2.4701 2.2313 -0.7022
C 2.8228 -0.9544 0.6104
O -0.9623 -1.8755 -1.2056
C -0.8835 -0.9385 -0.4386
H 1.6362 -1.8221 -0.9686
H -3.1513 2.1655 1.9033
C 0.8474 0.8153 -0.6627
C 3.2565 0.2943 -0.1497
H 2.7017 -0.7052 1.6690
H 0.9668 0.5402 -1.7152
H 0.2415 -0.1271 1.1553
C 2.1655 1.3587 -0.1226

Rotational constants (GHz): 1.676, 0.380, 0.335

**N=C(CC(=O)O)Cc1ccccc1, C10H11NO2**

24
N=C(CC(=O)O)Cc1ccccc1
C 2.1942 2.9753 -0.0316
C 0.5105 0.8432 -0.6980
H -1.0895 2.2520 -0.4548
C 0.8173 3.1632 -0.0837
C -2.0777 -3.2915 0.9530
H 3.7999 1.5703 -0.2708
H 2.8447 3.8005 0.2202
C -0.8311 -1.1057 0.2008
H -1.1720 -2.2128 2.2124
O -2.6585 -4.2946 0.6354
C -0.3950 -0.3107 -1.0128
H -1.2962 0.0346 -1.5256
H 2.3128 -0.3101 -0.8551
H -2.7840 -1.7433 -0.2976
N -0.4440 -0.8897 1.3930
H 0.0943 -1.0066 -1.6990
H 0.2050 -0.1077 1.4508
C 2.7308 1.7229 -0.3082
H -1.5394 -2.7193 -1.0118
C -1.8151 -2.2068 -0.0909
C -0.0182 2.1019 -0.4132
C 1.8920 0.6634 -0.6375
O -1.6755 -3.0634 2.1967
H 0.3945 4.1349 0.1285

Rotational constants (GHz): 2.544, 0.324, 0.320

**O=C(Nc1n[nH]nc1C(F)F)Nc1cccc2ocnc12, C11H8F2N6O2**

29
O=C(Nc1n[nH]nc1C(F)F)Nc1cccc2ocnc12
O -1.8818 -1.3693 -1.3146
C -4.1461 2.6280 1.2158
N -0.7448 2.8147 2.0163
C -2.6859 2.4489 1.3795
C -1.3582 -0.5326 -0.6084
C 3.3271 -1.8298 -0.8105
O 4.4684 -1.3183 -0.2480
H -4.5582 3.3324 1.9332
N -2.1569 0.4479 -0.0152
N -0.5878 1.7416 1.2422
C 3.1875 -2.9250 -1.6448
H 1.6930 -4.0217 -2.6983
C 0.7853 -2.4021 -1.6449
H -0.2044 -2.6489 -1.9877
C 1.8826 -3.1817 -2.0457
C 2.2723 -1.0379 -0.3933
N -1.9664 3.2729 2.1361
C 4.0241 -0.2529 0.4701
C 0.9626 -1.3065 -0.8042
H 4.7756 0.3033 1.0018
F -4.7741 1.4273 1.3570
H 0.0353 3.2379 2.4846
H 0.2890 0.2959 0.2841
N -0.0286 -0.4479 -0.3269
H 4.0232 -3.5303 -1.9580
H -3.1316 0.3323 -0.2364
N 2.7583 -0.0241 0.4363
F -4.4387 3.0608 -0.0393
C -1.8210 1.4851 0.8192

Rotational constants (GHz): 0.709, 0.152, 0.128

**NN[C@@]1(C(=O)O)CCCN1, C5H11N3O2**

21
NN[C@@]1(C(=O)O)CCCN1
C -0.1871 -0.4419 1.3764
H -0.7786 -1.3565 1.4028
O -2.1622 1.7813 0.1355
C 1.3129 -0.7507 1.4861
H 1.5112 -1.6737 2.0254
H -2.0937 -0.7500 -0.3692
N -1.1953 -0.6731 -0.8370
H -2.1369 0.5918 -2.1062
H -0.5407 0.2118 2.1703
H -1.5813 -0.8016 -2.7799
H 0.9469 0.2635 -1.5632
O -0.0779 2.5805 0.1626
N 0.9947 0.3014 -0.5505
H 0.7771 2.1362 -0.0146
C 1.7604 -0.8039 0.0341
H 1.8294 0.0617 1.9960
N -1.3644 -0.0667 -2.1234
C -0.9733 1.5980 0.0885
C -0.3583 0.1945 -0.0213
H 2.8272 -0.6386 -0.0977
H 1.4898 -1.7640 -0.4148

Rotational constants (GHz): 1.882, 1.234, 1.015

**CP(C)[C@@H]1CCCCNCC1, C9H20NP**

31
CP(C)[C@@H]1CCCCNCC1
H -1.2809 -0.1209 -2.0252
H -2.2836 1.8632 1.8219
H 1.6039 -2.0362 -2.6329
H -2.3590 0.0877 0.0853
C -1.3659 1.8149 2.4077
H -0.6285 2.4882 1.9690
H 2.1058 -0.5059 -0.4816
H 0.9514 1.4562 0.7756
H -2.0157 -1.5708 0.5373
C 0.7401 -1.3689 -2.6457
C 1.2157 0.0548 -2.3697
H -0.2060 1.4825 -0.5209
C 0.8706 0.3581 3.2593
N -0.1851 -1.8526 -1.6337
H 2.0786 0.2271 -3.0164
H 1.4571 1.1214 2.7459
H 2.3426 1.1636 -0.9497
H -2.2745 -1.5429 -1.8502
P -0.7803 0.0738 2.5050
H 0.4631 0.7783 -2.6916
H -1.5989 2.1605 3.4144
C -1.6042 -0.7031 0.0173
H 0.3221 -1.4001 -3.6630
C 0.4773 0.8227 0.0240
C 1.6036 0.3600 -0.9205
C -0.3215 -0.2774 0.7396
H 0.7334 0.6674 4.2951
H 1.4304 -0.5768 3.2614
C -1.3858 -1.0433 -1.4543
H -0.4207 -2.8171 -1.8092
H 0.3151 -1.1644 0.8059

Rotational constants (GHz): 1.685, 0.561, 0.497